Computed positions (nm), a relaxed molecule. Atoms in no particular order

Positions:
C1 -0.0994 0.1532 0.0588
C2 -0.0970 0.2079 0.2003
H3 0.0890 0.1783 0.2128
O4 0.1022 0.0324 0.0937
C5 0.1456 -0.1468 -0.1661
C6 -0.0084 0.0329 0.0426
H7 -0.1663 0.2901 0.2140
H8 -0.1456 -0.1218 0.0210
H9 -0.0108 -0.2783 -0.1063
H10 0.2027 -0.0628 -0.1261
H11 -0.1046 -0.0434 -0.1296
H12 0.0905 -0.2206 0.0259
C13 0.0407 -0.1909 -0.0664
H14 -0.0620 0.2314 -0.0080
H15 0.1435 -0.0804 -0.3498
O16 0.0263 0.2457 0.2439
H17 0.2146 -0.2293 -0.1854
H18 -0.2012 0.1288 0.0294
O19 0.0781 -0.1091 -0.2859
Br20 -0.1766 0.0656 0.3184
C21 -0.0616 -0.0826 -0.0372

Bonds of each atom but hydrogen, with their lengths:
C1: C2 0.1517, C6 0.1517, H14 0.1094, H18 0.1087
C2: C1 0.1517, H7 0.1084, O16 0.1361, Br20 0.2013
O4: C6 0.1218
C5: H10 0.1092, C13 0.1513, H17 0.1093, O19 0.1426
C6: C1 0.1517, O4 0.1218, C21 0.1501
C13: C5 0.1513, H9 0.1090, H12 0.1090, C21 0.1518
O16: C2 0.1361, H3 0.0972
O19: C5 0.1426, H15 0.0958
Br20: C2 0.2013
C21: C6 0.1501, H8 0.1095, H11 0.1092, C13 0.1518

Double bond: O4=C6

C2 [C@H]: H7, O16, Br20 anticlockwise seen from C1

SMILES: O=C(CCCO)C[C@H](O)Br

Atoms in the order of the SMILES: O4, C6, C21, C13, C5, O19, C1, C2, O16, Br20